# Calculated isomers (gas phase, 298.15 K, ±0.4 kcal/mol)

## C7H12N2O

isomer: ΔH relative to the lowest isomer listed (kcal/mol)
- C=CC[C@@](N)(C#N)COC: 6.3
- C=C(C)C[C@@](N)(C#N)OC: 1.9
- COC[C@@](N)(C#N)C1CC1: 12.3
- N#C[C@@](N)(CO)C1CCC1: 0.0
- C=C[C@@](N)(C#N)CCOC: 7.3

## C16H30N2O

- C1CCCN(CO[C@@H]2C[C@H]3NCCCC[C@@H]32)CCC1: 1.8
- C1CCCN(CO[C@@H]2C[C@@H]3NCCCC[C@H]32)CCC1: 0.0
- C1CCCN(CO[C@@H]2C[C@@H]3NCCCC[C@@H]32)CCC1: 0.8
- C1CCCN(CO[C@@H]2C[C@H]3NCCCC[C@H]32)CCC1: 0.6